Enthalpies of isomers, computed (gas phase, 298.15 K)

**C16H27BrO3S (±1.3 kJ/mol)**

isomer                                                relative enthalpy (kJ/mol)
BrCS[C@@H]1CCCCC[C@@H]1O[C@H]1CCC[C@@H]2CCO[C@H]2O1   6.8
BrCS[C@@H]1CCCCC[C@H]1O[C@@H]1CCC[C@@H]2CCO[C@H]2O1   6.4
BrCS[C@@H]1CCCCC[C@@H]1O[C@H]1CCC[C@H]2CCO[C@@H]2O1   2.8
BrCS[C@@H]1CCCCC[C@@H]1O[C@@H]1CCC[C@@H]2CCO[C@H]2O1  0.0

**C6H9BO5 (±0.9 kJ/mol)**

isomer                       relative enthalpy (kJ/mol)
O=C(/C=C\[C@@H]1CO1)OCB(O)O  2.7
O=C(/C=C/[C@@H]1CO1)OCB(O)O  0.0

**C11H10N2O2 (±3 kJ/mol)**

isomer                             relative enthalpy (kJ/mol)
CC#C/C=N\Cc1ccc([N+](=O)[O-])cc1   445.0
C#CCC/N=C/c1ccc([N+](=O)[O-])cc1   444.0
N#Cc1ccc(/C=C/OCC(N)=O)cc1         27.4
CC(=O)O/C=N\Cc1ccc(C#N)cc1         15.0
CC(=O)OC/N=C/c1ccc(C#N)cc1         12.1
N#Cc1ccc([C@@H](O)/C=C\C(N)=O)cc1  0.0

**C8H9NO2S (±2 kJ/mol)**

isomer                         relative enthalpy (kJ/mol)
CC(=O)N[C@@H]1O[C@@H]1c1cccs1  132.3
O=C1N[C@@H](c2cccs2)[C@@H]1CO  108.0
C[S@@](=O)c1cccc(C(N)=O)c1     64.9
N/C(O)=C/C(=O)Cc1cccs1         29.3
NC(=O)CCC(=O)c1cccs1           0.0